Calculated geometry of N#Cc1cnc(C#N)cn1, C6H2N4 (isolated molecules, Å, at the energy minimum)

12
C6H2N4
N -0.9410 3.4956 -1.4902
C -0.6605 2.4834 -1.0050
C -0.3134 1.1962 -0.4621
C -0.1655 0.1024 -1.3189
N 0.1509 -1.1021 -0.8588
C 0.3155 -1.1953 0.4626
C 0.6562 -2.4845 1.0051
N 0.9290 -3.4994 1.4891
C 0.1697 -0.1011 1.3192
N -0.1466 1.1034 0.8590
H -0.3058 0.2102 -2.3852
H 0.3115 -0.2088 2.3853

Rotational constants (GHz): 6.019, 0.744, 0.662